**Enthalpies of isomers (calculated, gas phase, 298.15 K, from a machine-learned potential, ±3 kJ/mol)**

C13H11N5

isomer: relative enthalpy (kJ/mol)
- c1cc(CNc2ccncn2)c2nnccc2c1: 0.0
- Cc1cccc(Cc2cc3ncnnc3nn2)c1: 142.0

C6H6N2O2

- CC(=O)C(=O)c1cnc[nH]1: 0.0
- COc1nnccc1C=O: 148.9
- C#CCc1nnc(OC)o1: 272.4
- C#C[C@@H](CO)c1ncno1: 283.0

C8H8ClNO4S

- O=C(O)c1cccc(S(=O)(=O)NCCl)c1: 0.0
- O=C(O)CNS(=O)(=O)c1cccc(Cl)c1: 17.3
- COC(=O)Cc1snc(Cl)c1C(=O)OC: 24.6